# Bonds broken and formed, computed (gas phase, 298.15 K, bond dissociation enthalpies in kcal/mol, machine-learned potential, ±0.5 kcal/mol)

CC(=O)OCNS(=O)(=O)CF + water (O) → acetic acid (CC(=O)O) + O=S(=O)(CF)NCO: ΔH 1.7 kcal/mol
  broken: C-O in CC(=O)OCNS(=O)(=O)CF 99.9, O-H in water (O) 118.6
  formed: C-O in acetic acid (CC(=O)O) 109.3, O-H in O=S(=O)(CF)NCO 107.5

CC(=O)C(C)CCC=O + methane (C) → CC(=O)C(C)C + propanal (CCC=O): ΔH 3.4 kcal/mol
  broken: C-C in CC(=O)C(C)CCC=O 80.3, C-H in methane (C) 104.7
  formed: C-C in CC(=O)C(C)C 79.9, C-H in propanal (CCC=O) 101.7

COC(=O)c1ccnc(C(=O)OC)n1 + ammonia (N) → CON + COC(=O)c1ccnc(C=O)n1: ΔH 59.1 kcal/mol
  broken: O-C in COC(=O)c1ccnc(C(=O)OC)n1 98.8, N-H in ammonia (N) 107.2
  formed: O-N in CON 55.3, C-H in COC(=O)c1ccnc(C=O)n1 91.6

CC(F)C(F)F + hydrogen fluoride (F) → fluoromethane (CF) + FCC(F)F: ΔH 19.2 kcal/mol
  broken: C-C in CC(F)C(F)F 94.7, F-H in hydrogen fluoride (F) 136.3
  formed: C-F in fluoromethane (CF) 110.3, C-H in FCC(F)F 101.5